Computed vibrations of C[Si](C)(C)OC(=O)[C@@H]1CSC[C@]2(OC(F)(F)F)CSCO[C@@H]12, C12H19F3O4S2Si (gas phase, harmonic)

Vibrational wavenumbers, cm⁻¹: 17, 22, 37, 46, 50, 68, 88, 104, 108, 125, 134, 142, 150, 159, 179, 190, 197, 204, 228, 249, 267, 275, 281, 293, 321, 331, 354, 361, 416, 440, 476, 528, 542, 546, 580, 614, 627, 639, 671, 684, 703, 704, 708, 724, 733, 747, 754, 766, 781, 794, 798, 838, 852, 869, 875, 877, 879, 897, 952, 961, 990, 1008, 1043, 1092, 1094, 1134, 1139, 1171, 1180, 1201, 1211, 1229, 1250, 1254, 1278, 1286, 1292, 1293, 1299, 1301, 1308, 1330, 1345, 1347, 1352, 1393, 1416, 1452, 1461, 1462, 1464, 1466, 1469, 1480, 1481, 1485, 1493, 1768, 3012, 3018, 3032, 3033, 3034, 3049, 3068, 3077, 3094, 3110, 3111, 3116, 3122, 3130, 3134, 3137, 3141, 3143, 3149
Zero-point energy: 195.0 kcal/mol
Entropy at 298.15 K (vibrations below 60 cm^-1 counted as 60): 690.8 J/(mol K)
Rotational constants (GHz): 0.398, 0.129, 0.115